Deprotonation enthalpies, computed (gas phase, 298.15 K, machine-learned potential, ±0.6 kcal/mol):

C#Cc1cccc(C(=O)NCN(C)C)c1

| ion formed | atom | deprotonation enthalpy (kcal/mol) |
| --- | --- | --- |
| C#Cc1cccc(C(=O)[N-]CN(C)C)c1 | N | 348.1 |
| [C-]#Cc1cccc(C(=O)NCN(C)C)c1 | C | 365.2 |

C#Cc1cccc(C(=O)NCNC(C)=O)c1

| ion formed | atom | deprotonation enthalpy (kcal/mol) |
| --- | --- | --- |
| C#Cc1cccc(C(=O)[N-]CNC(C)=O)c1 | N | 341.7 |
| C#Cc1cccc(C(=O)NC[N-]C(C)=O)c1 | N | 346.3 |
| C#Cc1cccc(C(=O)NCNC([CH2-])=O)c1 | C | 363.0 |
| [C-]#Cc1cccc(C(=O)NCNC(C)=O)c1 | C | 364.8 |

C#Cc1cccc(C(=O)NCOC(C)=O)c1

| ion formed | atom | deprotonation enthalpy (kcal/mol) |
| --- | --- | --- |
| C#Cc1cccc(C(=O)[N-]COC(C)=O)c1 | N | 345.2 |
| C#Cc1cccc(C(=O)NCOC([CH2-])=O)c1 | C | 359.1 |
| [C-]#Cc1cccc(C(=O)NCOC(C)=O)c1 | C | 365.6 |

C#Cc1cccc(C(=O)NCSC)c1

| ion formed | atom | deprotonation enthalpy (kcal/mol) |
| --- | --- | --- |
| C#Cc1cccc(C(=O)[N-]CSC)c1 | N | 345.1 |
| [C-]#Cc1cccc(C(=O)NCSC)c1 | C | 364.3 |

C=CCNC(=O)c1cccc(-c2ccccc2)c1

| ion formed | atom | deprotonation enthalpy (kcal/mol) |
| --- | --- | --- |
| C=CC[N-]C(=O)c1cccc(-c2ccccc2)c1 | N | 348.9 |

C=CCNC(=O)c1cccc(C(=O)O)c1

| ion formed | atom | deprotonation enthalpy (kcal/mol) |
| --- | --- | --- |
| C=CCNC(=O)c1cccc(C(=O)[O-])c1 | O | 333.9 |
| C=CC[N-]C(=O)c1cccc(C(=O)O)c1 | N | 346.2 |

C=CCNC(=O)c1cccc(C(=O)OC)c1

| ion formed | atom | deprotonation enthalpy (kcal/mol) |
| --- | --- | --- |
| C=CC[N-]C(=O)c1cccc(C(=O)OC)c1 | N | 347.2 |

C=CCNC(=O)c1cccc(C(C)(C)C)c1

| ion formed | atom | deprotonation enthalpy (kcal/mol) |
| --- | --- | --- |
| C=CC[N-]C(=O)c1cccc(C(C)(C)C)c1 | N | 350.7 |

C=CCNC(=O)c1cccc(C(F)(F)F)c1

| ion formed | atom | deprotonation enthalpy (kcal/mol) |
| --- | --- | --- |
| C=CC[N-]C(=O)c1cccc(C(F)(F)F)c1 | N | 344.3 |

C=CCNC(=O)c1cccc(C=C)c1

| ion formed | atom | deprotonation enthalpy (kcal/mol) |
| --- | --- | --- |
| C=CC[N-]C(=O)c1cccc(C=C)c1 | N | 349.3 |

C=CCNC(=O)c1cccc(C=O)c1

| ion formed | atom | deprotonation enthalpy (kcal/mol) |
| --- | --- | --- |
| C=CC[N-]C(=O)c1cccc(C=O)c1 | N | 343.8 |

C=CCNC(=O)c1cccc(CC)c1

| ion formed | atom | deprotonation enthalpy (kcal/mol) |
| --- | --- | --- |
| C=CC[N-]C(=O)c1cccc(CC)c1 | N | 351.1 |